A distorted molecule: computed forces (eV/Å, ±0.009) and positions (Å); atoms in the order of the SMILES, hydrogens last

CC#C/C=C/C=C/C=C\P(C)C

Energy above the relaxed shape: 0.497 eV

atom	Fx (eV/Å)	Fy (eV/Å)	Fz (eV/Å)	x (Å)	y (Å)	z (Å)
C1	1.635	-1.405	-1.222	3.150	-5.351	2.983
C2	-0.029	0.181	-0.292	2.237	-4.275	2.827
C3	-1.382	1.717	0.084	1.466	-3.379	2.628
C4	0.857	-1.649	0.804	0.535	-2.265	2.503
C5	-2.369	2.079	0.580	0.517	-1.489	1.432
C6	1.560	-1.985	1.566	-0.466	-0.369	1.282
C7	-2.508	1.441	0.072	-0.459	0.429	0.231
C8	1.505	0.237	-0.881	-1.506	1.473	0.120
C9	0.143	-0.499	0.464	-1.612	2.337	-0.917
P10	-0.229	0.386	-0.841	-0.592	2.275	-2.400
C11	0.131	0.509	1.051	-1.988	2.284	-3.659
C12	-1.974	0.026	2.073	-0.116	4.082	-2.540
H13	0.243	0.431	0.266	2.673	-6.318	2.733
H14	-1.201	0.108	0.547	4.070	-5.272	2.322
H15	0.073	-0.199	0.745	3.544	-5.383	3.976
H16	-0.062	-0.049	0.036	-0.150	-2.098	3.322
H17	1.328	-0.335	-1.626	1.196	-1.634	0.671
H18	-0.002	0.054	-0.467	-1.121	-0.220	2.146
H19	0.903	-0.192	-0.894	0.170	0.285	-0.594
H20	-0.414	-0.174	0.515	-2.139	1.632	0.965
H21	-0.340	0.309	-0.033	-2.370	3.097	-0.856
H22	-0.096	-0.399	0.092	-2.503	1.340	-3.691
H23	0.010	-0.084	0.174	-2.709	3.076	-3.439
H24	0.520	0.052	-0.892	-1.602	2.498	-4.625
H25	0.558	0.297	-1.200	0.308	4.273	-3.482
H26	-0.026	-0.110	-0.312	0.585	4.330	-1.733
H27	1.168	-0.750	-0.410	-1.042	4.730	-2.369